Computed vibrations (gas phase, harmonic)

**C=CS(=O)(=O)CCC(C)(C)C, C8H16O2S**

Harmonic vibrations (cm^-1): 22, 59, 79, 119, 130, 202, 234, 244, 267, 272, 281, 289, 336, 356, 398, 414, 447, 458, 509, 531, 654, 698, 759, 768, 833, 939, 949, 955, 959, 962, 983, 1001, 1024, 1037, 1070, 1086, 1144, 1175, 1224, 1275, 1278, 1284, 1296, 1348, 1370, 1391, 1404, 1405, 1421, 1432, 1456, 1488, 1490, 1493, 1498, 1516, 1516, 1526, 1658, 3023, 3025, 3028, 3032, 3061, 3083, 3098, 3102, 3103, 3103, 3107, 3108, 3123, 3153, 3198, 3255
Zero-point energy: 610.2 kJ/mol
Entropy at 298.15 K (vibrations below 60 cm^-1 counted as 60): 473.8 J/(mol K)
Rotational constants (GHz): 1.658, 0.518, 0.479

**CC(=O)O[C@@H]1C[C@@H](C(F)(F)F)OC1=O, C7H7F3O4**

Harmonic vibrations (cm^-1): 38, 42, 65, 79, 96, 133, 154, 236, 265, 292, 303, 370, 411, 454, 523, 534, 572, 595, 615, 656, 691, 741, 789, 810, 826, 899, 988, 1006, 1038, 1060, 1074, 1118, 1149, 1173, 1198, 1218, 1240, 1272, 1311, 1320, 1329, 1363, 1401, 1417, 1434, 1479, 1487, 1499, 1806, 1881, 3069, 3111, 3113, 3123, 3145, 3172, 3187
Zero-point energy: 385.1 kJ/mol
Entropy at 298.15 K (vibrations below 60 cm^-1 counted as 60): 476.8 J/(mol K)
Rotational constants (GHz): 1.653, 0.404, 0.377

**CC[C@@]1(/C=N/O)CC[C@@H](C(=O)O)[C@H]1NC=O, C10H16N2O4**

Harmonic vibrations (cm^-1): 34, 48, 60, 80, 84, 99, 136, 157, 186, 192, 210, 237, 246, 255, 298, 336, 355, 402, 403, 417, 426, 490, 567, 572, 620, 646, 670, 691, 753, 784, 801, 828, 869, 883, 948, 959, 971, 988, 997, 1021, 1032, 1053, 1062, 1075, 1113, 1131, 1156, 1186, 1200, 1228, 1250, 1254, 1280, 1287, 1298, 1318, 1326, 1340, 1360, 1373, 1401, 1420, 1421, 1435, 1440, 1487, 1494, 1507, 1512, 1514, 1545, 1697, 1760, 1795, 3000, 3040, 3049, 3054, 3079, 3082, 3091, 3096, 3112, 3117, 3120, 3126, 3138, 3593, 3761, 3842
Zero-point energy: 698.4 kJ/mol
Entropy at 298.15 K (vibrations below 60 cm^-1 counted as 60): 543.6 J/(mol K)
Rotational constants (GHz): 0.631, 0.439, 0.326

**CC[C@@]1(/C=N/O)CC[C@H](C(=O)O)[C@@H]1NC=O, C10H16N2O4**

Harmonic vibrations (cm^-1): 31, 47, 68, 75, 104, 111, 130, 158, 170, 197, 217, 244, 262, 286, 321, 349, 363, 373, 390, 411, 472, 517, 544, 573, 597, 619, 646, 690, 734, 782, 807, 838, 841, 911, 933, 946, 980, 992, 1012, 1026, 1033, 1038, 1066, 1099, 1109, 1121, 1152, 1175, 1214, 1237, 1248, 1250, 1276, 1292, 1312, 1327, 1343, 1351, 1358, 1368, 1376, 1419, 1425, 1440, 1444, 1489, 1495, 1504, 1508, 1517, 1551, 1702, 1750, 1807, 3002, 3021, 3040, 3060, 3062, 3064, 3071, 3088, 3094, 3112, 3113, 3129, 3133, 3627, 3764, 3843
Zero-point energy: 698.5 kJ/mol
Entropy at 298.15 K (vibrations below 60 cm^-1 counted as 60): 538.0 J/(mol K)
Rotational constants (GHz): 0.587, 0.499, 0.436

**CC[C@@]1(/C=N/O)CC[C@H](C(=O)O)[C@H]1NC=O, C10H16N2O4**

Harmonic vibrations (cm^-1): 61, 66, 75, 99, 105, 130, 171, 176, 199, 206, 213, 252, 266, 282, 312, 349, 370, 401, 414, 425, 455, 478, 514, 566, 605, 617, 702, 725, 762, 801, 837, 852, 896, 918, 950, 963, 976, 992, 1007, 1011, 1038, 1052, 1061, 1083, 1103, 1133, 1162, 1197, 1217, 1224, 1246, 1252, 1280, 1291, 1296, 1324, 1338, 1346, 1366, 1383, 1401, 1417, 1424, 1431, 1445, 1496, 1503, 1508, 1514, 1516, 1538, 1703, 1726, 1826, 3021, 3030, 3039, 3045, 3057, 3066, 3079, 3092, 3099, 3104, 3120, 3125, 3130, 3490, 3651, 3828
Zero-point energy: 699.9 kJ/mol
Entropy at 298.15 K (vibrations below 60 cm^-1 counted as 60): 526.8 J/(mol K)
Rotational constants (GHz): 0.581, 0.555, 0.392